## Tautomers (computed, gas phase, 298.15 K, ±2 kJ/mol)

tautomer A	tautomer B	ΔH (A to B) (kJ/mol)	ΔG (A to B) (kJ/mol)	B at equilibrium (%)
C=CC(NC=CCC#N)C(F)F	C=CC(N=CCCC#N)C(F)F	-20.6	-22.2	>99